Computed bond strengths (isolated molecules, 298.15 K, some bonds left out, ±0.6 kcal/mol):

**CS(=O)(=O)C(CC=O)Cc1ccc([N+](=O)[O-])cc1**

| bond | radicals formed | bond dissociation enthalpy (kcal/mol) |
| --- | --- | --- |
| C-S | [CH3] + O=CCC(Cc1ccc([N+](=O)[O-])cc1)[S](=O)=O | 71.8 |
| C-S | C[S](=O)=O + O=CC[CH]Cc1ccc([N+](=O)[O-])cc1 | 71.4 |
| C-C | CS(=O)(=O)[CH]Cc1ccc([N+](=O)[O-])cc1 + [CH2]C=O | 83.9 |
| C-C | [CH2]C(Cc1ccc([N+](=O)[O-])cc1)S(C)(=O)=O + [CH]=O | 84.5 |
| C-C | CS(=O)(=O)[CH]CC=O + [CH2]c1ccc([N+](=O)[O-])cc1 | 78.0 |
| C-C | [CH2]C(CC=O)S(C)(=O)=O + O=[N+]([O-])c1cc[c]cc1 | 103.7 |
| C-H | [CH2]S(=O)(=O)C(CC=O)Cc1ccc([N+](=O)[O-])cc1 + [H] | 104.1 |
| C-H | CS(=O)(=O)[C](CC=O)Cc1ccc([N+](=O)[O-])cc1 + [H] | 96.8 |
| C-H | CS(=O)(=O)C([CH]C=O)Cc1ccc([N+](=O)[O-])cc1 + [H] | 93.1 |
| C-H | CS(=O)(=O)C(C[C]=O)Cc1ccc([N+](=O)[O-])cc1 + [H] | 90.6 |
| C-H | CS(=O)(=O)C([CH]c1ccc([N+](=O)[O-])cc1)CC=O + [H] | 87.3 |
| C-H | CS(=O)(=O)C(CC=O)Cc1[c]cc([N+](=O)[O-])cc1 + [H] | 113.9 |
| C-H | CS(=O)(=O)C(CC=O)Cc1c[c]c([N+](=O)[O-])cc1 + [H] | 115.5 |

**CS(=O)(=O)C1CC(C2CC2)CO1**

| bond | radicals formed | bond dissociation enthalpy (kcal/mol) |
| --- | --- | --- |
| C-S | [CH3] + O=[S](=O)C1CC(C2CC2)CO1 | 70.6 |
| C-S | C[S](=O)=O + [CH]1CC(C2CC2)CO1 | 68.7 |
| C-C | CS(=O)(=O)C1C[CH]CO1 + [CH]1CC1 | 97.8 |
| C-H | [CH2]S(=O)(=O)C1CC(C2CC2)CO1 + [H] | 104.7 |
| C-H | CS(=O)(=O)[C]1CC(C2CC2)CO1 + [H] | 95.2 |
| C-H | CS(=O)(=O)C1[CH]C(C2CC2)CO1 + [H] | 98.5 |
| C-H | CS(=O)(=O)C1C[C](C2CC2)CO1 + [H] | 95.0 |
| C-H | CS(=O)(=O)C1CC([C]2CC2)CO1 + [H] | 106.6 |
| C-H | CS(=O)(=O)C1CC(C2[CH]C2)CO1 + [H] | 109.1 |
| C-H | CS(=O)(=O)C1CC(C2CC2)[CH]O1 + [H] | 95.7 |